**Electron affinities of radicals (computed, gas phase, 298.15 K, machine-learned potential, ±2 kJ/mol)**

radical: anion | electron affinity (kJ/mol)
[C]#CCC=CCC#C: [C-]#CCC=CCC#C | 291.4
[C]#CCOP(OC)OC: [C-]#CCOP(OC)OC | 328.9